Computed enthalpies of homolysis (gas phase, 298.15 K, from a machine-learned potential, ±0.5 kcal/mol)

**COC(=O)CCC(C)O**

bond,radicals formed,enthalpy of homolysis (kcal/mol)
C-C,COC(=O)CC[CH]O + [CH3],85.3
C-C,[CH2]CC(=O)OC + C[CH]O,87.6
C-C,[CH2]C(=O)OC + [CH2]C(C)O,87.8
C-O,[CH3] + CC(O)CCC([O])=O,87.8
C-H,COC(=O)CC[C](C)O + [H],92.2
C-C,CO[C]=O + [CH2]CC(C)O,94.3
C-H,COC(=O)[CH]CC(C)O + [H],95.0
C-O,C[CH]CCC(=O)OC + [OH],97.0
C-H,COC(=O)C[CH]C(C)O + [H],99.4
C-H,[CH2]OC(=O)CCC(C)O + [H],99.6
C-O,C[O] + CC(O)CC[C]=O,100.7
C-H,[CH2]C(O)CCC(=O)OC + [H],102.8
O-H,COC(=O)CCC(C)[O] + [H],105.8

**COC(C)CCC(=O)O**

bond,radicals formed,enthalpy of homolysis (kcal/mol)
C-O,[CH3] + CC([O])CCC(=O)O,83.4
C-C,C[CH]OC + [CH2]CC(=O)O,86.5
C-C,CO[CH]CCC(=O)O + [CH3],86.7
C-O,C[O] + C[CH]CCC(=O)O,87.2
C-C,[CH2]C(C)OC + [CH2]C(=O)O,88.3
C-C,[CH2]CC(C)OC + O=[C]O,94.1
C-H,COC(C)C[CH]C(=O)O + [H],94.5
C-H,[CH2]OC(C)CCC(=O)O + [H],95.3
C-H,CO[C](C)CCC(=O)O + [H],95.7
C-H,COC(C)[CH]CC(=O)O + [H],100.7
C-H,[CH2]C(CCC(=O)O)OC + [H],102.0
O-H,COC(C)CCC([O])=O + [H],109.5
C-O,COC(C)CC[C]=O + [OH],109.5

**COC(C)CCC(C)=O**

bond,radicals formed,enthalpy of homolysis (kcal/mol)
C-O,[CH3] + CC(=O)CCC(C)[O],83.1
C-C,COC(C)CC[C]=O + [CH3],84.6
C-C,[CH2]CC(C)OC + C[C]=O,84.8
C-C,[CH2]C(C)OC + [CH2]C(C)=O,86.3
C-C,C[CH]OC + [CH2]CC(C)=O,86.4
C-C,CO[CH]CCC(C)=O + [CH3],86.7
C-O,C[O] + C[CH]CCC(C)=O,87.5
C-H,COC(C)C[CH]C(C)=O + [H],92.3
C-H,[CH2]OC(C)CCC(C)=O + [H],95.1
C-H,CO[C](C)CCC(C)=O + [H],95.7
C-H,[CH2]C(=O)CCC(C)OC + [H],96.4
C-H,COC(C)[CH]CC(C)=O + [H],100.1
C-H,[CH2]C(CCC(C)=O)OC + [H],102.0